# Geometry, calculated (gas phase, Å, at the energy minimum)

20
C6H9N5
C 1.1314 1.2202 -1.2193
N -2.1115 -0.3939 0.3468
H -2.4747 -1.9402 1.8710
C -0.8404 -1.0205 0.7298
C 0.9977 0.0450 -0.5047
H 1.9131 1.9402 -3.1004
N 2.0589 -1.1588 -2.1672
H -0.5879 -1.9657 0.2691
C -1.9660 -1.0065 1.6799
C 0.3250 -0.0486 0.8476
N 2.2085 -0.0732 -2.9055
C 1.7542 1.0959 -2.4445
N 1.4614 -1.1141 -0.9906
H -1.9738 -0.2976 2.4955
N -0.0498 1.2706 1.3234
H -0.0625 1.2930 2.3321
H 1.0605 -0.4782 1.5304
H -2.6334 -1.0062 -0.2667
H 0.7782 2.1600 -0.8262
H -0.9893 1.4786 0.9995

Structure: N[C@H](c1ccnnn1)[C@H]1CN1